Calculated electron affinities of radicals (gas phase, 298.15 K, ±3 kJ/mol):

radical: anion; electron affinity (kJ/mol)
- NC1CCCC([N]c2ccccc2NC(=O)Nc2ccccc2)S1: NC1CCCC([N-]c2ccccc2NC(=O)Nc2ccccc2)S1; 237.1
- NC1CCCC(Nc2ccccc2[N]C(=O)Nc2ccccc2)S1: NC1CCCC(Nc2ccccc2[N-]C(=O)Nc2ccccc2)S1; 251.5
- NC1CCCC(Nc2ccccc2NC(=O)[N]c2ccccc2)S1: NC1CCCC(Nc2ccccc2NC(=O)[N-]c2ccccc2)S1; 281.0